# Proton affinities, computed (isolated molecules, 298.15 K, from a machine-learned potential, ±0.02 eV)

## C=Cc1cccc(C(=O)OCBr)c1

ion formed: atom; proton affinity (eV)
C=Cc1cccc(C(=[OH+])OCBr)c1: O; 8.590

## C#CCP(=O)(O)O

C#CCP(O)(O)=[OH+]: O; 8.836
C#CCP(=O)(O)[OH2+]: O; 7.501

## CC(=O)Nc1ccc(NC(C)=O)[nH]1

CC(=O)Nc1ccc(NC(C)=[OH+])[nH]1: O; 9.437

## C=Cc1coc(S(C)(=O)=O)n1

C=Cc1coc(S(C)(=O)=O)[nH+]1: N; 9.007
C=Cc1coc(S(C)(=O)=[OH+])n1: O; 8.264

## NC(=O)C1CC(S)CO1

NC(=[OH+])C1CC(S)CO1: O; 9.167

## C=Cc1ccc(SC)nn1

C=Cc1ccc(SC)n[nH+]1: N; 9.845
C=Cc1ccc(SC)[nH+]n1: N; 9.776
C=Cc1ccc([SH+]C)nn1: S; 8.444

## C1CC2SCSC2N1

C1CC2SCSC2[NH2+]1: N; 9.763
C1CC2[SH+]CSC2N1: S; 8.822

## CS(=O)(=O)CC=C=CC(=O)O

CS(=O)(=O)CC=C=CC(O)=[OH+]: O; 9.241